Deprotonation enthalpy by substituent, computed (isolated molecules, 298.15 K, from a machine-learned potential, ±0.5 kcal/mol)

substituent	molecule	product	deprotonation enthalpy (kcal/mol)
nitro	O=[N+]([O-])C1CC=CCC1	O=[N+]([O-])[C-]1CC=CCC1	355.4
formyl	O=CC1CC=CCC1	O=C[C-]1CC=CCC1	362.6
carboxy	O=C(O)C1CC=CCC1	O=C(O)[C-]1CC=CCC1	367.7
methylsulfonyl	CS(=O)(=O)C1CC=CCC1	CS(=O)(=O)[C-]1CC=CCC1	368.6
cyano	N#CC1CC=CCC1	N#C[C-]1CC=CCC1	374.3